**Heats of reaction, calculated (gas phase, 298.15 K, machine-learned potential, ±0.7 kcal/mol)**

reaction: type | reaction enthalpy (kcal/mol) | ΔG (kcal/mol)
- CSCC(=O)NCC(N)=O → CSCC(=O)NCC#N + O (water): reverse of the addition of water to the C≡N bond | 22.3 | 10.4
- CS(=O)CC(=O)NCC#N + O (water) → CSCC(=O)NCC#N + OO (hydrogen peroxide): reverse of the oxidation of the sulfur atom with hydrogen peroxide | 54.5 | 52.4
- CSC(Cl)C(=O)NCC#N + Cl (hydrogen chloride) → CSCC(=O)NCC#N + ClCl (chlorine): reverse of the chlorination of a saturated carbon | 24.0 | 23.1
- CSCC(=O)O + N#CCN → CSCC(=O)NCC#N + O (water): reverse of the hydrolysis of the C(=O)-N bond | -6.4 | -4.8
- O=C(OCCl)c1cccc(O)c1 + Cl (hydrogen chloride) → COC(=O)c1cccc(O)c1 + ClCl (chlorine): reverse of the chlorination of a saturated carbon | 28.1 | 27.3
- COC(=O)c1cc(O)ccc1[N+](=O)[O-] + O (water) → COC(=O)c1cccc(O)c1 + O[N+](=O)[O-] (nitric acid): reverse of the nitration of the aromatic ring with nitric acid | 24.0 | 22.5
- COC(=O)c1ccc([N+](=O)[O-])c(O)c1 + O (water) → COC(=O)c1cccc(O)c1 + O[N+](=O)[O-] (nitric acid): reverse of the nitration of the aromatic ring with nitric acid | 32.1 | 30.2
- COC=O (methyl formate) + Cc1cccc(O)c1 → COC(=O)c1cccc(O)c1 + C (methane): reverse of the exchange of groups with methane | -10.0 | -7.1
- ClCNc1nnn[nH]1 + Cl (hydrogen chloride) → CNc1nnn[nH]1 + ClCl (chlorine): reverse of the chlorination of a saturated carbon | 30.3 | 29.6
- O=C(CCl)Nc1nc2ccc(C(=O)O)cc2[nH]1 + Cl (hydrogen chloride) → CC(=O)Nc1nc2ccc(C(=O)O)cc2[nH]1 + ClCl (chlorine): reverse of the chlorination of a saturated carbon | 25.4 | 24.2
- COC(=O)c1ccc2nc(NC(C)=O)[nH]c2c1 + O (water) → CC(=O)Nc1nc2ccc(C(=O)O)cc2[nH]1 + CO (methanol): reverse of the esterification with methanol | 4.8 | 3.5
- CC(=O)Nc1nc2cc([N+](=O)[O-])c(C(=O)O)cc2[nH]1 + O (water) → CC(=O)Nc1nc2ccc(C(=O)O)cc2[nH]1 + O[N+](=O)[O-] (nitric acid): reverse of the nitration of the aromatic ring with nitric acid | 22.9 | 21.3
- CNC(=O)c1ccc2nc(NC(C)=O)[nH]c2c1 + O (water) → CC(=O)Nc1nc2ccc(C(=O)O)cc2[nH]1 + CN (methylamine): reverse of the condensation of the acid with methylamine | 5.3 | 4.6